# Deprotonation enthalpies (computed, gas phase, 298.15 K, ±2 kJ/mol)

## NCc1cccc2ccc(N)cc12

| ion formed | atom | deprotonation enthalpy (kJ/mol) |
| --- | --- | --- |
| [NH-]c1ccc2cccc(CN)c2c1 | N | 1494 |
| [NH-]Cc1cccc2ccc(N)cc12 | N | 1627 |

## CC(=O)C1CC(C)OC1=O

| ion formed | atom | deprotonation enthalpy (kJ/mol) |
| --- | --- | --- |
| CC(=O)[C-]1CC(C)OC1=O | C | 1423 |
| [CH2-]C(=O)C1CC(C)OC1=O | C | 1495 |

## O=C1CC(C(F)(F)F)CN1Cc1ccccc1

| ion formed | atom | deprotonation enthalpy (kJ/mol) |
| --- | --- | --- |
| O=C1[CH-]C(C(F)(F)F)CN1Cc1ccccc1 | C | 1512 |

## O=Cc1cc2cccc(C(F)(F)F)c2[nH]1

| ion formed | atom | deprotonation enthalpy (kJ/mol) |
| --- | --- | --- |
| O=Cc1cc2cccc(C(F)(F)F)c2[n-]1 | N | 1403 |

## CSCC(=O)CC(O)[N+](=O)[O-]

| ion formed | atom | deprotonation enthalpy (kJ/mol) |
| --- | --- | --- |
| CS[CH-]C(=O)CC(O)[N+](=O)[O-] | C | 1404 |
| CSCC(=O)[CH-]C(O)[N+](=O)[O-] | C | 1405 |
| CSCC(=O)CC([O-])[N+](=O)[O-] | O | 1412 |
| CSCC(=O)C[C-](O)[N+](=O)[O-] | C | 1429 |

## C=CCC(=O)CC(F)(F)F

| ion formed | atom | deprotonation enthalpy (kJ/mol) |
| --- | --- | --- |
| C=C[CH-]C(=O)CC(F)(F)F | C | 1437 |
| C=CCC(=O)[CH-]C(F)(F)F | C | 1447 |